Enthalpies of isomers (computed, isolated molecules, 298.15 K)

C7H11NO3 (±0.2 kcal/mol)

{"isomer": "CCOC(=O)/C=C\\NC(C)=O", "delta_h_relative_to_the_lowest_isomer_listed_kcal_per_mol": 0.0}
{"isomer": "CCOC(=O)/C=C/NC(C)=O", "delta_h_relative_to_the_lowest_isomer_listed_kcal_per_mol": 5.6}

C7H10N2O (±0.5 kcal/mol)

{"isomer": "CN(C)c1cc(O)ccn1", "delta_h_relative_to_the_lowest_isomer_listed_kcal_per_mol": 0.0}
{"isomer": "NCc1ccnc(CO)c1", "delta_h_relative_to_the_lowest_isomer_listed_kcal_per_mol": 0.3}
{"isomer": "COc1cc(CN)ccn1", "delta_h_relative_to_the_lowest_isomer_listed_kcal_per_mol": 2.6}

C5H6FNO4 (±0.2 kcal/mol)

{"isomer": "O=C(/C=C(\\O)CF)C[N+](=O)[O-]", "delta_h_relative_to_the_lowest_isomer_listed_kcal_per_mol": 0.0}
{"isomer": "O=C(/C=C(/O)CF)C[N+](=O)[O-]", "delta_h_relative_to_the_lowest_isomer_listed_kcal_per_mol": 6.1}